A relaxed molecule, computed positions (bohr). Atoms in the order of the SMILES, hydrogens last

## FC(F)(F)O[C@H]1C=CCC[C@H]1Cc1ccccc1

Positions:
F1 -0.703 0.753 7.019
C2 1.034 0.164 5.310
F3 2.745 -1.323 6.440
F4 2.253 2.285 4.668
O5 -0.121 -0.944 3.366
C6 1.346 -1.334 1.057
C7 3.279 -3.384 1.386
C8 2.941 -5.719 0.494
C9 0.605 -6.568 -0.861
C10 -1.539 -4.666 -0.602
C11 -0.570 -1.981 -0.988
C12 -2.734 -0.066 -1.145
C13 -1.840 2.605 -1.528
C14 -0.814 3.351 -3.841
C15 0.092 5.791 -4.189
C16 -0.016 7.530 -2.218
C17 -1.040 6.810 0.090
C18 -1.945 4.365 0.429
H19 2.257 0.460 0.618
H20 5.006 -2.905 2.367
H21 4.441 -7.092 0.732
H22 1.064 -6.859 -2.858
H23 0.030 -8.414 -0.139
H24 -2.374 -4.801 1.280
H25 -3.031 -5.076 -1.964
H26 0.487 -1.912 -2.768
H27 -3.953 -0.625 -2.715
H28 -3.864 -0.184 0.574
H29 -0.734 2.013 -5.389
H30 0.874 6.339 -5.995
H31 0.686 9.429 -2.486
H32 -1.131 8.148 1.630
H33 -2.732 3.811 2.232